Reaction thermochemistry, calculated (gas phase, 298.15 K, ±0.6 kcal/mol)

reaction	type	reaction enthalpy (kcal/mol)
CC(CF)CC(=O)O + chlorine, ClCl = O=C(O)CC(CF)CCl + hydrogen chloride, Cl	chlorination of a saturated carbon	-28.1
CC(CF)CC(C)(C)C + chlorine, ClCl = CC(C)(C)CC(CF)CCl + hydrogen chloride, Cl	chlorination of a saturated carbon	-29.0
CC(CF)CC(F)(F)F + methane, C = CC(C)CC(F)(F)F + fluoromethane, CF	exchange of groups with methane	5.7
CC(CF)CC(N)=O + methane, C = CC(C)CF + acetamide, CC(N)=O	exchange of groups with methane	3.6
CC(CF)CC1CC1 + chlorine, ClCl = CC(Cl)(CF)CC1CC1 + hydrogen chloride, Cl	chlorination of a saturated carbon	-33.6
CC(CF)CCc1ccccc1 + chlorine, ClCl = CC(CF)CCc1ccccc1Cl + hydrogen chloride, Cl	chlorination of the aromatic ring	-30.1
CC(CF)CCl + water, O = CC(CO)CF + hydrogen chloride, Cl	exchange of chlorine for hydroxyl	6.2
CC(CF)CF + chlorine, ClCl = CC(CF)C(F)Cl + hydrogen chloride, Cl	chlorination of a saturated carbon	-31.1